Enthalpies of isomers, calculated (isolated molecules, 298.15 K)

**C14H11F3 (±3 kJ/mol)**

| isomer | enthalpy above the lowest of these (kJ/mol) |
| --- | --- |
| FC(F)(F)c1cccc2ccc(C3CC3)cc12 | 78.1 |
| FC(F)(F)c1ccccc1Cc1ccccc1 | 23.3 |
| FC(F)(F)c1cccc(Cc2ccccc2)c1 | 18.3 |
| Cc1ccc(-c2ccc(C(F)(F)F)cc2)cc1 | 0.1 |
| Cc1cccc(-c2ccc(C(F)(F)F)cc2)c1 | 0.0 |

**C7H11NO3S (±0.9 kJ/mol)**

| isomer | enthalpy above the lowest of these (kJ/mol) |
| --- | --- |
| CC(=O)C[C@@H]1NC(=O)[C@H]1[S@@](C)=O | 4.5 |
| CC(=O)C[C@@H]1NC(=O)[C@@H]1[S@](C)=O | 3.8 |
| CC(=O)C[C@@H]1NC(=O)[C@H]1[S@](C)=O | 0.1 |
| CC(=O)C[C@@H]1NC(=O)[C@@H]1[S@@](C)=O | 0.0 |

**C11H14O (±0.9 kJ/mol)**

| isomer | enthalpy above the lowest of these (kJ/mol) |
| --- | --- |
| CC#C[C@H]1C=C[C@H](COC)C=C1 | 0.2 |
| CC#C[C@H]1C=C[C@@H](COC)C=C1 | 0.0 |

**C14H17NO2 (±1.1 kJ/mol)**

| isomer | enthalpy above the lowest of these (kJ/mol) |
| --- | --- |
| CC(=O)[C@@H](O)C[C@@](C)(CC#N)c1ccccc1 | 2.4 |
| CC(=O)[C@@H](O)C[C@](C)(CC#N)c1ccccc1 | 0.0 |

**C6H7NO2 (±0.8 kJ/mol)**

| isomer | enthalpy above the lowest of these (kJ/mol) |
| --- | --- |
| CO/N=C/c1ccco1 | 4.9 |
| CO/N=C\c1ccco1 | 0.0 |

**C6H4ClF3N2O (±2 kJ/mol)**

| isomer | enthalpy above the lowest of these (kJ/mol) |
| --- | --- |
| FC(F)(F)OCc1cnnc(Cl)c1 | 121.0 |
| FC(F)(F)Oc1ccnc(CCl)n1 | 0.0 |

**C14H23N5O (±1.3 kJ/mol)**

| isomer | enthalpy above the lowest of these (kJ/mol) |
| --- | --- |
| CC(C)[C@@H]1C[C@@H]2CC[C@H]2[C@@H]1CNc1cnn(/C=N\O)n1 | 89.1 |
| CC(C)[C@@H]1C[C@@H]2CC[C@@H]2[C@@H]1CNc1cnn(/C=N\O)n1 | 9.9 |
| CC(C)[C@@H]1C[C@@H]2CC[C@@H]2[C@H]1CNc1cnn(/C=N/O)n1 | 3.0 |
| CC(C)[C@@H]1C[C@@H]2CC[C@@H]2[C@H]1CNc1cnn(/C=N\O)n1 | 0.0 |

**C7H12ClN (±1.7 kJ/mol)**

| isomer | enthalpy above the lowest of these (kJ/mol) |
| --- | --- |
| C=C(C)CN(C)/C=C/Cl | 74.3 |
| CN(C)C1=CCC[C@@H]1Cl | 0.0 |